Reaction thermochemistry, calculated (isolated molecules, 298.15 K, ±0.7 kcal/mol):

reaction	type	ΔH (kcal/mol)	Gibbs energy of reaction (kcal/mol)	log10 K
CN(CC(N)=O)C(=O)CC(N)=O + O = CN(CC(N)=O)C(=O)CC(=O)O + N	hydrolysis of the C(=O)-N bond	2.7	2.7	-1.9
CN(CC(N)=O)C(=O)CC(N)=O + O = CN(CC(=O)O)C(=O)CC(N)=O + N	hydrolysis of the C(=O)-N bond	2.6	2.3	-1.7